Enthalpies of isomers of C5H11N3O3, computed (isolated molecules, 298.15 K, ±0.5 kcal/mol):

| isomer | enthalpy above the lowest of these (kcal/mol) |
| --- | --- |
| NCCNC(=O)[C@@H](N)C(=O)O | 0.5 |
| CC(=O)NC[C@@H](CN)[N+](=O)[O-] | 73.3 |
| COCNC(=O)[C@@H](N)C(N)=O | 8.6 |
| NC(=O)CNC(=O)NCCO | 0.1 |
| CON1CCN([N+](=O)[O-])CC1 | 145.0 |
| NC(=O)[C@@H](N)C(=O)NCCO | 0.0 |
| CC(=O)N[C@@H](NCN)C(=O)O | 3.3 |
| CC(=O)OCNC(=O)C(N)N | 4.9 |
| NCN1CCO[C@@H]([N+](=O)[O-])C1 | 102.1 |
| CCCNC(=O)[C@@H](N)[N+](=O)[O-] | 74.1 |
| CN(C)N[C@@H](C(N)=O)C(=O)O | 27.0 |
| COC(=O)NC(=O)NN(C)C | 25.8 |